**Reaction enthalpies from bond strengths (computed, gas phase, 298.15 K, bond dissociation enthalpies in kJ/mol, from a machine-learned potential, ±3 kJ/mol)**

C=CCCC(=O)C(O)c1ccc(C)cc1 + chlorine (ClCl) -> C=CCC(Cl)C(=O)C(O)c1ccc(C)cc1 + hydrogen chloride (Cl); broken C-H in C=CCCC(=O)C(O)c1ccc(C)cc1 383.9, Cl-Cl in chlorine (ClCl) 242.0; formed C-Cl in C=CCC(Cl)C(=O)C(O)c1ccc(C)cc1 308.4, H-Cl in hydrogen chloride (Cl) 431.1; ΔH 625.9 - 739.5 = -113.6 kJ/mol